# Computed bond dissociation enthalpy by substituent (gas phase, 298.15 K, ±0.5 kcal/mol)

substituent,molecule,product,bond dissociation enthalpy (kcal/mol)
hydroxymethyl,CC(=O)OCC(=O)CC(O)CO,CC(=O)OCC(=O)C[CH]CO + [OH],96.7
H,CC(=O)OCC(=O)CCO,[CH2]CC(=O)COC(C)=O + [OH],97.3
fluoro,CC(=O)OCC(=O)CC(O)F,CC(=O)OCC(=O)C[CH]F + [OH],106.4
cyclobutyl,CC(=O)OCC(=O)CC(O)C1CCC1,CC(=O)OCC(=O)C[CH]C1CCC1 + [OH],97.4
silyl,CC(=O)OCC(=O)CC(O)[SiH3],CC(=O)OCC(=O)C[CH][SiH3] + [OH],90.6
propargyl,C#CCC(O)CC(=O)COC(C)=O,C#CC[CH]CC(=O)COC(C)=O + [OH],99.5